Bond lengths and angles (computed, gas phase, atoms numbered as in the SMILES, hydrogens last)

**OC/C(=N/O)[C@@H]1CCC[C@H](CNc2cnoc2)SCC1**

bond     length (Å)
O1-C2    1.403
C2-C3    1.505
C3=N4    1.276
N4-O5    1.405
C3-C6    1.507
C6-C7    1.533
C7-C8    1.531
C8-C9    1.534
C9-C10   1.536
C10-C11  1.521
C11-N12  1.446
N12-C13  1.390
C13:C14  1.424
C14:N15  1.306
N15:O16  1.381
O16:C17  1.354
C10-S18  1.815
S18-C19  1.805
C19-C20  1.526
C20-C6   1.549
C17:C13  1.359
O1-H21   0.964
C2-H22   1.093
C2-H23   1.096
O5-H24   0.960
C6-H25   1.091
C7-H26   1.095
C7-H27   1.092
C8-H28   1.091
C8-H29   1.091
C9-H30   1.091
C9-H31   1.092
C10-H32  1.093
C11-H33  1.094
C11-H34  1.101
N12-H35  1.012
C14-H36  1.077
C17-H37  1.074
C19-H38  1.090
C19-H39  1.090
C20-H40  1.092
C20-H41  1.089

angle        value (degrees)
O1-C2-C3     113.6
C2-C3-N4     114.7
C2-C3-C6     121.3
N4-C3-C6     123.9
C3-N4-O5     112.4
C3-C6-C7     111.5
C3-C6-C20    108.6
C7-C6-C20    113.9
C6-C7-C8     116.9
C7-C8-C9     116.1
C8-C9-C10    116.7
C9-C10-C11   110.0
C9-C10-S18   116.7
C11-C10-S18  112.2

**OC/C(=N/O)c1cnc(Cl)[nH]1**

bond     length (Å)
O1-C2    1.403
C2-C3    1.511
C3=N4    1.282
N4-O5    1.403
C3-C6    1.446
C6:C7    1.378
C7:N8    1.369
N8:C9    1.308
C9-Cl10  1.700
C9:N11   1.348
N11:C6   1.381
O1-H12   0.963
C2-H13   1.093
C2-H14   1.094
O5-H15   0.959
C7-H16   1.076
N11-H17  1.005

angle        value (degrees)
O1-C2-C3     113.4
C2-C3-N4     114.7
C2-C3-C6     117.0
N4-C3-C6     128.2
C3-N4-O5     113.4
C3-C6-C7     129.4
C3-C6-N11    126.0
C7-C6-N11    104.6
C6-C7-N8     111.1
C7-N8-C9     104.2
N8-C9-Cl10   125.6
N8-C9-N11    113.4
Cl10-C9-N11  121.0
C9-N11-C6    106.6

**OC/C(=N/O)c1ncc[nH]1**

bond     length (Å)
O1-C2    1.408
C2-C3    1.509
C3=N4    1.282
N4-O5    1.410
C3-C6    1.456
C6:N7    1.326
N7:C8    1.366
C8:C9    1.371
C9:N10   1.365
N10:C6   1.359
O1-H11   0.966
C2-H12   1.094
C2-H13   1.086
O5-H14   0.959
C8-H15   1.075
C9-H16   1.074
N10-H17  1.005

angle      value (degrees)
O1-C2-C3   112.4
C2-C3-N4   115.8
C2-C3-C6   116.4
N4-C3-C6   127.8
C3-N4-O5   112.6
C3-C6-N7   122.2
C3-C6-N10  126.9
N7-C6-N10  110.9
C6-N7-C8   105.7
N7-C8-C9   110.2
C8-C9-N10  105.6
C9-N10-C6  107.6

**OC/C(=N\O)c1ncc[nH]1**

bond     length (Å)
O1-C2    1.407
C2-C3    1.509
C3=N4    1.282
N4-O5    1.396
C3-C6    1.460
C6:N7    1.320
N7:C8    1.373
C8:C9    1.368
C9:N10   1.371
N10:C6   1.355
O1-H11   0.968
C2-H12   1.096
C2-H13   1.084
O5-H14   0.959
C8-H15   1.075
C9-H16   1.074
N10-H17  1.004

angle      value (degrees)
O1-C2-C3   112.6
C2-C3-N4   126.5
C2-C3-C6   118.3
N4-C3-C6   115.1
C3-N4-O5   112.2
C3-C6-N7   124.8
C3-C6-N10  123.8
N7-C6-N10  111.3
C6-N7-C8   105.5
N7-C8-C9   110.2
C8-C9-N10  105.5
C9-N10-C6  107.5

**OC/C(=N/c1cnns1)c1sc(B(O)O)c(F)c1O**

bond     length (Å)
O1-C2    1.409
C2-C3    1.517
C3=N4    1.283
N4-C5    1.387
C5:C6    1.373
C6:N7    1.361
N7:N8    1.283
N8:S9    1.696
C3-C10   1.469
C10:S11  1.732
S11:C12  1.713
C12-B13  1.559
B13-O14  1.353
B13-O15  1.360
C12:C16  1.362
C16-F17  1.351
C16:C18  1.407
C18-O19  1.360
S9:C5    1.703
C18:C10  1.380
O1-H20   0.960
C2-H21   1.093
C2-H22   1.086
C6-H23   1.077
O14-H24  0.960
O15-H25  0.958
O19-H26  0.963

angle       value (degrees)
O1-C2-C3    113.4
C2-C3-N4    115.1
C2-C3-C10   117.9
N4-C3-C10   126.9
C3-N4-C5    123.0
N4-C5-C6    127.9
N4-C5-S9    124.4
C6-C5-S9    107.4
C5-C6-N7    114.2
C6-N7-N8    114.6
N7-N8-S9    111.2
N8-S9-C5    92.7
C3-C10-S11  123.8
C3-C10-C18  126.5

**OC/C(=N\c1cnns1)c1sc(B(O)O)c(F)c1O**

bond     length (Å)
O1-C2    1.419
C2-C3    1.508
C3=N4    1.297
N4-C5    1.384
C5:C6    1.378
C6:N7    1.355
N7:N8    1.291
N8:S9    1.679
C3-C10   1.439
C10:S11  1.728
S11:C12  1.714
C12-B13  1.558
B13-O14  1.357
B13-O15  1.358
C12:C16  1.368
C16-F17  1.339
C16:C18  1.412
C18-O19  1.330
S9:C5    1.716
C18:C10  1.388
O1-H20   0.960
C2-H21   1.092
C2-H22   1.094
C6-H23   1.078
O14-H24  0.959
O15-H25  0.959
O19-H26  0.984

angle       value (degrees)
O1-C2-C3    106.5
C2-C3-N4    124.3
C2-C3-C10   119.1
N4-C3-C10   116.6
C3-N4-C5    124.4
N4-C5-C6    122.7
N4-C5-S9    130.9
C6-C5-S9    106.3
C5-C6-N7    115.2
C6-N7-N8    113.6
N7-N8-S9    112.0
N8-S9-C5    92.8
C3-C10-S11  124.3
C3-C10-C18  124.4